# Isomers of C5H10O3Si (computed, isolated molecules, 298.15 K, ±1.7 kJ/mol)

isomer                          ΔH relative to the lowest isomer listed (kJ/mol)
O=C(O)C/C=C\[C@@H](O)[SiH3]     0.0
CC(=O)CC(=O)[C@@H](O)[SiH3]     1.9
O=C([SiH3])CCC(=O)CO            30.1
O=C(O)[C@@H](C[SiH3])[C@H]1CO1  40.2
COCC(=O)C(=O)C[SiH3]            66.4